## Electron affinities of radicals (calculated, gas phase, 298.15 K, from a machine-learned potential, ±0.5 kcal/mol)

radical,anion,electron affinity (kcal/mol)
[CH2]C(=O)N1CCOCC1,[CH2-]C(=O)N1CCOCC1,41.1
[NH]c1ccncc1,[NH-]c1ccncc1,51.9
[C]#CC1CCCCC1C,[C-]#CC1CCCCC1C,68.6